Tautomeric equilibria (computed, gas phase, 298.15 K, ±0.5 kcal/mol)

{"tautomer_a": "C=CCC(=C(O)NCF)S(C)(=O)=O", "tautomer_b": "C=CCC(C(=O)NCF)S(C)(=O)=O", "delta_h_a_to_b_kcal_per_mol": -13.2, "delta_g_a_to_b_kcal_per_mol": -13.8}
{"tautomer_a": "C=CCC(C(O)=NCF)S(C)(=O)=O", "tautomer_b": "C=CCC(C(=O)NCF)S(C)(=O)=O", "delta_h_a_to_b_kcal_per_mol": -15.0, "delta_g_a_to_b_kcal_per_mol": -14.9}
{"tautomer_a": "CC(O)=Nc1ccc(C(C)(C)C)cn1", "tautomer_b": "CC(=O)Nc1ccc(C(C)(C)C)cn1", "delta_h_a_to_b_kcal_per_mol": -6.0, "delta_g_a_to_b_kcal_per_mol": -6.9}
{"tautomer_a": "CC(=O)N=c1ccc(C(C)(C)C)c[nH]1", "tautomer_b": "CC(=O)Nc1ccc(C(C)(C)C)cn1", "delta_h_a_to_b_kcal_per_mol": -7.4, "delta_g_a_to_b_kcal_per_mol": -7.9}
{"tautomer_a": "C=C(O)N=c1ccc(C(C)(C)C)c[nH]1", "tautomer_b": "CC(=O)Nc1ccc(C(C)(C)C)cn1", "delta_h_a_to_b_kcal_per_mol": -34.0, "delta_g_a_to_b_kcal_per_mol": -34.9}
{"tautomer_a": "C=C(O)Nc1ccc(C(C)(C)C)cn1", "tautomer_b": "CC(=O)Nc1ccc(C(C)(C)C)cn1", "delta_h_a_to_b_kcal_per_mol": -21.7, "delta_g_a_to_b_kcal_per_mol": -22.5}
{"tautomer_a": "OC(O)=C1CCN(F)C1", "tautomer_b": "O=C(O)C1CCN(F)C1", "delta_h_a_to_b_kcal_per_mol": -25.0, "delta_g_a_to_b_kcal_per_mol": -24.5}
{"tautomer_a": "C#CCC(N)=C(O)OC", "tautomer_b": "C#CCC(N)C(=O)OC", "delta_h_a_to_b_kcal_per_mol": -23.1, "delta_g_a_to_b_kcal_per_mol": -23.1}
{"tautomer_a": "C#CC=C(N)C(O)OC", "tautomer_b": "C#CCC(N)C(=O)OC", "delta_h_a_to_b_kcal_per_mol": -16.4, "delta_g_a_to_b_kcal_per_mol": -16.6}
{"tautomer_a": "C#CCC(=N)C(O)OC", "tautomer_b": "C#CCC(N)C(=O)OC", "delta_h_a_to_b_kcal_per_mol": -18.2, "delta_g_a_to_b_kcal_per_mol": -18.4}
{"tautomer_a": "CN(C)C=C(O)OC=C(O)O", "tautomer_b": "CN(C)CC(=O)OCC(=O)O", "delta_h_a_to_b_kcal_per_mol": -46.1, "delta_g_a_to_b_kcal_per_mol": -45.7}
{"tautomer_a": "CN(C)CC(=O)OC=C(O)O", "tautomer_b": "CN(C)CC(=O)OCC(=O)O", "delta_h_a_to_b_kcal_per_mol": -25.4, "delta_g_a_to_b_kcal_per_mol": -25.7}
{"tautomer_a": "CN(C)C=C(O)OCC(=O)O", "tautomer_b": "CN(C)CC(=O)OCC(=O)O", "delta_h_a_to_b_kcal_per_mol": -22.7, "delta_g_a_to_b_kcal_per_mol": -22.6}
{"tautomer_a": "CCOC(O)=NCO", "tautomer_b": "CCOC(=O)NCO", "delta_h_a_to_b_kcal_per_mol": -19.4, "delta_g_a_to_b_kcal_per_mol": -19.8}
{"tautomer_a": "C=C(O)OCCC(C)C(C)(C)C", "tautomer_b": "CC(=O)OCCC(C)C(C)(C)C", "delta_h_a_to_b_kcal_per_mol": -26.0, "delta_g_a_to_b_kcal_per_mol": -26.2}
{"tautomer_a": "C=CCNC(S)=Nc1ccc(OC)cc1", "tautomer_b": "C=CCNC(=S)Nc1ccc(OC)cc1", "delta_h_a_to_b_kcal_per_mol": -9.0, "delta_g_a_to_b_kcal_per_mol": -8.7}
{"tautomer_a": "C=CCN=C(S)Nc1ccc(OC)cc1", "tautomer_b": "C=CCNC(=S)Nc1ccc(OC)cc1", "delta_h_a_to_b_kcal_per_mol": -12.1, "delta_g_a_to_b_kcal_per_mol": -12.5}
{"tautomer_a": "C=C(O)Oc1cc2cccc(C(F)(F)F)c2[nH]1", "tautomer_b": "CC(=O)Oc1cc2cccc(C(F)(F)F)c2[nH]1", "delta_h_a_to_b_kcal_per_mol": -25.8, "delta_g_a_to_b_kcal_per_mol": -26.2}
{"tautomer_a": "CC(O)=CCCC=[N+]([O-])O", "tautomer_b": "CC(=O)CCCC[N+](=O)[O-]", "delta_h_a_to_b_kcal_per_mol": -19.5, "delta_g_a_to_b_kcal_per_mol": -20.8}
{"tautomer_a": "CC(O)=CCCC[N+](=O)[O-]", "tautomer_b": "CC(=O)CCCC[N+](=O)[O-]", "delta_h_a_to_b_kcal_per_mol": -8.0, "delta_g_a_to_b_kcal_per_mol": -9.6}
{"tautomer_a": "C=C(O)CCCC=[N+]([O-])O", "tautomer_b": "CC(=O)CCCC[N+](=O)[O-]", "delta_h_a_to_b_kcal_per_mol": -23.7, "delta_g_a_to_b_kcal_per_mol": -24.2}
{"tautomer_a": "CC(=O)CCCC=[N+]([O-])O", "tautomer_b": "CC(=O)CCCC[N+](=O)[O-]", "delta_h_a_to_b_kcal_per_mol": -10.3, "delta_g_a_to_b_kcal_per_mol": -11.2}
{"tautomer_a": "COc1cccc(C(O)C=S)c1", "tautomer_b": "COc1cccc(C(=O)CS)c1", "delta_h_a_to_b_kcal_per_mol": -14.4, "delta_g_a_to_b_kcal_per_mol": -14.9}
{"tautomer_a": "COc1cccc(C(O)=CS)c1", "tautomer_b": "COc1cccc(C(=O)CS)c1", "delta_h_a_to_b_kcal_per_mol": -6.5, "delta_g_a_to_b_kcal_per_mol": -6.7}
{"tautomer_a": "CS(=O)C=C(O)N=CC#N", "tautomer_b": "CS(=O)CC(=O)N=CC#N", "delta_h_a_to_b_kcal_per_mol": -4.6, "delta_g_a_to_b_kcal_per_mol": -5.1}